## Proton affinities, calculated (isolated molecules, 298.15 K, machine-learned potential, ±2 kJ/mol)

### CSCC(=O)C=CCc1ccccc1

| ion formed | atom | proton affinity (kJ/mol) |
| --- | --- | --- |
| CSCC(=[OH+])C=CCc1ccccc1 | O | 892.4 |
| C[SH+]CC(=O)C=CCc1ccccc1 | S | 863.2 |

### CSCC=CC(=O)CC#N

| ion formed | atom | proton affinity (kJ/mol) |
| --- | --- | --- |
| C[SH+]CC=CC(=O)CC#N | S | 838.9 |
| CSCC=CC(=[OH+])CC#N | O | 831.6 |
| CSCC=CC(=O)CC#[NH+] | N | 799.4 |

### CSCC=CC(=O)CC(C)(C)C

| ion formed | atom | proton affinity (kJ/mol) |
| --- | --- | --- |
| CSCC=CC(=[OH+])CC(C)(C)C | O | 884.2 |
| C[SH+]CC=CC(=O)CC(C)(C)C | S | 852.5 |

### CSCC=CC(=O)CC(C)=O

| ion formed | atom | proton affinity (kJ/mol) |
| --- | --- | --- |
| CSCC=CC(=[OH+])CC(C)=O | O | 899.6 |
| C[SH+]CC=CC(=O)CC(C)=O | S | 844.5 |

### CSCC=CC(=O)CC(F)(F)F

| ion formed | atom | proton affinity (kJ/mol) |
| --- | --- | --- |
| C[SH+]CC=CC(=O)CC(F)(F)F | S | 848.6 |

### CSCC=CC(=O)CC(N)=O

| ion formed | atom | proton affinity (kJ/mol) |
| --- | --- | --- |
| CSCC=CC(=O)CC(N)=[OH+] | O | 914.0 |
| CSCC=CC(=[OH+])CC(N)=O | O | 911.9 |
| C[SH+]CC=CC(=O)CC(N)=O | S | 861.5 |

### CSCC=CC(=O)CC1CC1

| ion formed | atom | proton affinity (kJ/mol) |
| --- | --- | --- |
| CSCC=CC(=[OH+])CC1CC1 | O | 877.0 |
| C[SH+]CC=CC(=O)CC1CC1 | S | 833.0 |

### CSCC=CC(=O)CCN

| ion formed | atom | proton affinity (kJ/mol) |
| --- | --- | --- |
| CSCC=CC(=O)CC[NH3+] | N | 950.9 |
| C[SH+]CC=CC(=O)CCN | S | 870.7 |